Computed bond lengths and angles (gas phase, atoms numbered as in the SMILES, hydrogens last):

CC(C)(C)c1ccc2ccc(F)cc2n1:

bond	length (Å)
C1-C2	1.531
C2-C3	1.531
C2-C4	1.526
C2-C5	1.524
C5:C6	1.419
C6:C7	1.369
C7:C8	1.410
C8:C9	1.416
C9:C10	1.369
C10:C11	1.407
C11-F12	1.343
C11:C13	1.363
C13:C14	1.417
C14:N15	1.358
N15:C5	1.319
C14:C8	1.417

angle	value (degrees)
C1-C2-C3	109.3
C1-C2-C4	109.1
C1-C2-C5	108.4
C3-C2-C4	109.1
C3-C2-C5	108.4
C4-C2-C5	112.5
C2-C5-C6	122.4
C2-C5-N15	115.6
C6-C5-N15	122.1
C5-C6-C7	119.5
C6-C7-C8	119.5
C7-C8-C9	123.3
C7-C8-C14	117.1
C9-C8-C14	119.6

C=C(C)[SiH2]CNC(C)=O:

bond	length (Å)
C1=C2	1.340
C2-C3	1.505
C2-Si4	1.859
Si4-C5	1.887
C5-N6	1.455
N6-C7	1.357
C7-C8	1.508
C7=O9	1.221

angle	value (degrees)
C1-C2-C3	121.7
C1-C2-Si4	119.1
C3-C2-Si4	119.3
C2-Si4-C5	110.6
Si4-C5-N6	111.9
C5-N6-C7	121.7
N6-C7-C8	115.7
N6-C7-O9	122.4
C8-C7-O9	121.8